# Isomers of C13H20N2O (computed, gas phase, 298.15 K, machine-learned potential, ±0.011 eV)

isomer	ΔH relative to the lowest isomer listed (eV)
C[C@@H]1[C@H](NCc2ccccc2CN)C[C@H]1O	0.089
C[C@H]1[C@@H](O)C[C@H]1NCc1ccccc1CN	0.064
C[C@H]1[C@H](NCc2ccccc2CN)C[C@H]1O	0.072
C[C@H]1[C@H](O)C[C@@H]1NCc1ccccc1CN	0.000